Vibrations, computed (gas phase, harmonic)

CO[C@H]1C[C@](/C=C/CN(CO)c2c[nH]nn2)(C(F)F)CC[C@H]2C[C@@H]21, C16H24F2N4O2:

Harmonic vibrations (cm^-1): 14, 33, 36, 55, 59, 68, 77, 88, 111, 127, 139, 151, 157, 185, 193, 203, 232, 254, 284, 286, 297, 306, 338, 342, 357, 369, 402, 432, 444, 467, 486, 516, 528, 546, 585, 589, 600, 654, 656, 686, 702, 732, 759, 778, 789, 840, 848, 861, 920, 933, 935, 960, 966, 975, 990, 997, 1010, 1016, 1022, 1041, 1052, 1058, 1074, 1082, 1083, 1103, 1110, 1120, 1125, 1133, 1139, 1144, 1153, 1170, 1180, 1183, 1202, 1222, 1234, 1258, 1263, 1269, 1276, 1279, 1288, 1299, 1317, 1333, 1339, 1352, 1361, 1365, 1377, 1381, 1387, 1392, 1405, 1411, 1417, 1435, 1438, 1468, 1478, 1486, 1486, 1492, 1503, 1505, 1506, 1516, 1518, 1530, 1615, 1717, 2972, 3000, 3008, 3040, 3041, 3049, 3063, 3074, 3076, 3081, 3097, 3100, 3133, 3136, 3138, 3139, 3139, 3141, 3162, 3174, 3232, 3305, 3670, 3774
Zero-point energy: 1059.9 kJ/mol
Entropy at 298.15 K (vibrations below 60 cm^-1 counted as 60): 673.0 J/(mol K)
Rotational constants (GHz): 0.450, 0.111, 0.104

CO[C@H]1C[C@@](/C=C/CN(CO)c2c[nH]nn2)(C(F)F)CC[C@H]2C[C@@H]21, C16H24F2N4O2:

Harmonic vibrations (cm^-1): 16, 42, 55, 66, 74, 83, 92, 96, 120, 141, 150, 159, 163, 198, 208, 218, 223, 252, 274, 284, 296, 319, 343, 348, 355, 377, 394, 416, 461, 489, 499, 533, 535, 547, 581, 590, 596, 611, 663, 693, 718, 728, 761, 767, 775, 839, 846, 853, 922, 926, 934, 948, 968, 973, 980, 988, 1006, 1011, 1018, 1042, 1045, 1064, 1070, 1074, 1079, 1087, 1105, 1122, 1129, 1138, 1142, 1149, 1159, 1165, 1174, 1182, 1188, 1214, 1242, 1266, 1270, 1273, 1275, 1280, 1295, 1303, 1323, 1343, 1344, 1352, 1367, 1373, 1378, 1380, 1389, 1394, 1398, 1404, 1410, 1429, 1438, 1466, 1478, 1485, 1489, 1496, 1502, 1505, 1511, 1518, 1518, 1524, 1618, 1713, 3010, 3024, 3045, 3047, 3049, 3060, 3071, 3071, 3076, 3091, 3098, 3100, 3101, 3121, 3124, 3134, 3135, 3137, 3178, 3189, 3226, 3296, 3658, 3758
Zero-point energy: 1061.1 kJ/mol
Entropy at 298.15 K (vibrations below 60 cm^-1 counted as 60): 659.1 J/(mol K)
Rotational constants (GHz): 0.319, 0.204, 0.166

N#C[C@H](C=O)COc1ccccc1, C10H9NO2:

Harmonic vibrations (cm^-1): 30, 36, 53, 94, 113, 140, 202, 243, 272, 352, 418, 426, 512, 515, 534, 546, 622, 670, 701, 764, 830, 836, 875, 901, 945, 979, 980, 1000, 1016, 1046, 1066, 1103, 1127, 1131, 1172, 1196, 1246, 1276, 1283, 1322, 1334, 1360, 1409, 1419, 1493, 1517, 1537, 1640, 1653, 1787, 2299, 2989, 3031, 3078, 3088, 3187, 3194, 3207, 3214, 3218
Zero-point energy: 444.0 kJ/mol
Entropy at 298.15 K (vibrations below 60 cm^-1 counted as 60): 459.4 J/(mol K)
Rotational constants (GHz): 1.597, 0.413, 0.382

COC(=O)C[C@H](C(C)=O)C(=O)O, C7H10O5:

Harmonic vibrations (cm^-1): 37, 44, 63, 69, 106, 148, 153, 168, 172, 239, 261, 294, 349, 374, 507, 520, 566, 584, 632, 639, 705, 720, 822, 893, 944, 980, 1019, 1035, 1061, 1119, 1158, 1186, 1187, 1217, 1237, 1247, 1287, 1342, 1376, 1393, 1423, 1455, 1478, 1483, 1486, 1498, 1508, 1781, 1782, 1824, 3048, 3068, 3080, 3086, 3125, 3134, 3151, 3168, 3184, 3769
Zero-point energy: 450.9 kJ/mol
Entropy at 298.15 K (vibrations below 60 cm^-1 counted as 60): 483.0 J/(mol K)
Rotational constants (GHz): 1.562, 0.577, 0.479

CC(C)(C)[C@](C)(CC(F)(F)F)c1nnc(SCCO)o1, C12H19F3N2O2S:

Harmonic vibrations (cm^-1): 24, 32, 43, 67, 78, 91, 106, 111, 150, 160, 198, 207, 233, 248, 262, 267, 278, 286, 309, 315, 320, 327, 358, 375, 384, 408, 421, 430, 484, 499, 512, 517, 523, 546, 568, 645, 681, 684, 697, 739, 795, 838, 858, 866, 944, 949, 954, 956, 959, 968, 978, 995, 1038, 1039, 1048, 1052, 1087, 1122, 1138, 1160, 1192, 1195, 1200, 1233, 1254, 1264, 1265, 1273, 1301, 1318, 1333, 1371, 1384, 1401, 1409, 1415, 1426, 1442, 1448, 1466, 1477, 1486, 1491, 1497, 1506, 1509, 1518, 1521, 1522, 1525, 1528, 1618, 2992, 3036, 3038, 3042, 3066, 3071, 3081, 3086, 3106, 3107, 3112, 3124, 3128, 3128, 3132, 3145, 3155, 3157, 3717
Zero-point energy: 822.7 kJ/mol
Entropy at 298.15 K (vibrations below 60 cm^-1 counted as 60): 620.8 J/(mol K)
Rotational constants (GHz): 0.456, 0.203, 0.169

O=C(Nc1ccco1)c1nnc([C@H](CCO)c2nnsn2)o1, C11H10N6O4S:

Harmonic vibrations (cm^-1): 18, 20, 32, 44, 49, 60, 68, 88, 95, 139, 159, 181, 201, 215, 254, 278, 304, 317, 337, 354, 373, 461, 506, 530, 557, 559, 605, 622, 643, 655, 670, 730, 732, 740, 760, 780, 788, 815, 858, 873, 878, 883, 901, 904, 932, 978, 995, 1015, 1028, 1030, 1065, 1090, 1097, 1100, 1121, 1170, 1180, 1189, 1194, 1245, 1259, 1266, 1270, 1276, 1308, 1347, 1378, 1395, 1415, 1454, 1461, 1480, 1496, 1537, 1558, 1568, 1602, 1612, 1655, 1770, 3030, 3061, 3079, 3084, 3119, 3267, 3301, 3306, 3592, 3864
Zero-point energy: 593.8 kJ/mol
Entropy at 298.15 K (vibrations below 60 cm^-1 counted as 60): 615.1 J/(mol K)
Rotational constants (GHz): 0.477, 0.114, 0.099